Proton affinities of C=Cc1csc(CN)n1 (computed, gas phase, 298.15 K, ±0.5 kcal/mol)

ion formed: atom, proton affinity (kcal/mol)
C=Cc1csc(CN)[nH+]1: N, 227.7
C=Cc1csc(C[NH3+])n1: N, 220.0